Acidities, computed (isolated molecules, 298.15 K, from a machine-learned potential, ±0.5 kcal/mol):

C=CCCP(=O)(O)O

ion formed	atom	deprotonation enthalpy (kcal/mol)
C=CCCP(=O)([O-])O	O	330.8

N#CC(Br)CS

ion formed	atom	deprotonation enthalpy (kcal/mol)
N#CC(Br)C[S-]	S	334.4
N#C[C-](Br)CS	C	352.2

N#CN(CO)C(=O)O

ion formed	atom	deprotonation enthalpy (kcal/mol)
N#CN(CO)C(=O)[O-]	O	316.1